**Vibrations, computed (isolated molecules, harmonic)**

CS(=O)(=O)c1cnncc1NS(=O)(=O)[C@H]1CC[C@@H]2[C@H](NO)C[C@H]2N1, C12H19N5O5S2:

Harmonic vibrations (cm^-1): 26, 33, 45, 58, 73, 95, 102, 117, 133, 151, 170, 189, 198, 238, 243, 253, 262, 263, 283, 300, 317, 322, 339, 348, 355, 386, 421, 434, 439, 452, 496, 516, 521, 548, 561, 567, 574, 598, 655, 666, 731, 733, 762, 785, 803, 808, 848, 864, 868, 894, 910, 939, 942, 951, 968, 974, 984, 988, 1000, 1008, 1020, 1023, 1071, 1111, 1114, 1118, 1146, 1160, 1171, 1177, 1186, 1191, 1195, 1202, 1222, 1244, 1246, 1266, 1276, 1296, 1313, 1323, 1333, 1346, 1359, 1362, 1366, 1374, 1378, 1401, 1410, 1422, 1438, 1453, 1461, 1470, 1475, 1476, 1480, 1488, 1494, 1504, 1595, 1600, 2962, 2995, 3026, 3028, 3044, 3047, 3055, 3078, 3098, 3117, 3135, 3146, 3162, 3205, 3232, 3466, 3470, 3486, 3836
Zero-point energy: 890 kJ/mol
Entropy at 298.15 K (vibrations below 60 cm^-1 counted as 60): 649.0 J/(mol K)
Rotational constants (GHz): 0.297, 0.143, 0.126

CS(=O)(=O)c1cnncc1OC(=O)c1cccnc1, C11H9N3O4S:

Harmonic vibrations (cm^-1): 28, 33, 59, 78, 96, 127, 146, 178, 189, 200, 218, 278, 279, 306, 326, 374, 389, 420, 426, 459, 507, 516, 546, 569, 613, 628, 711, 717, 722, 738, 762, 791, 833, 865, 881, 939, 961, 962, 981, 988, 992, 1014, 1022, 1038, 1055, 1089, 1129, 1143, 1171, 1193, 1222, 1250, 1274, 1295, 1306, 1336, 1356, 1362, 1389, 1454, 1459, 1468, 1471, 1512, 1589, 1601, 1622, 1641, 1802, 3059, 3163, 3181, 3186, 3193, 3201, 3202, 3210, 3225
Zero-point energy: 519 kJ/mol
Entropy at 298.15 K (vibrations below 60 cm^-1 counted as 60): 538.8 J/(mol K)
Rotational constants (GHz): 0.678, 0.233, 0.201

CS(=O)(=O)c1cnncc1[N+](=O)[O-], C5H5N3O4S:

Harmonic vibrations (cm^-1): 52, 80, 106, 145, 162, 187, 224, 238, 281, 324, 358, 376, 420, 468, 535, 550, 606, 709, 730, 740, 777, 801, 877, 937, 968, 982, 987, 1029, 1115, 1146, 1185, 1198, 1297, 1308, 1354, 1398, 1400, 1454, 1466, 1468, 1575, 1598, 1622, 3063, 3165, 3197, 3212, 3216
Zero-point energy: 306 kJ/mol
Entropy at 298.15 K (vibrations below 60 cm^-1 counted as 60): 445.4 J/(mol K)
Rotational constants (GHz): 0.990, 0.757, 0.496

CS(=O)(=O)c1cnncn1, C4H5N3O2S:

Harmonic vibrations (cm^-1): 33, 108, 166, 194, 253, 282, 319, 349, 373, 488, 538, 549, 662, 760, 794, 808, 935, 976, 981, 988, 998, 1065, 1113, 1166, 1214, 1271, 1320, 1352, 1390, 1454, 1463, 1465, 1549, 1584, 3066, 3170, 3190, 3217, 3224
Zero-point energy: 268 kJ/mol
Entropy at 298.15 K (vibrations below 60 cm^-1 counted as 60): 391.8 J/(mol K)
Rotational constants (GHz): 2.694, 0.856, 0.753

CS(=O)(=O)c1cnnn1/C=C/c1ccc(C#N)nn1, C10H8N6O2S:

Harmonic vibrations (cm^-1): 24, 31, 40, 51, 107, 109, 124, 141, 169, 198, 212, 245, 255, 285, 322, 334, 358, 372, 415, 485, 491, 508, 543, 552, 572, 575, 662, 672, 700, 749, 782, 788, 822, 850, 880, 886, 894, 971, 980, 984, 989, 1002, 1058, 1081, 1121, 1130, 1154, 1187, 1219, 1240, 1261, 1268, 1318, 1331, 1334, 1359, 1373, 1402, 1446, 1458, 1460, 1473, 1532, 1586, 1620, 1708, 2290, 3057, 3160, 3177, 3202, 3207, 3221, 3233, 3292
Zero-point energy: 485 kJ/mol
Entropy at 298.15 K (vibrations below 60 cm^-1 counted as 60): 553.8 J/(mol K)
Rotational constants (GHz): 0.786, 0.152, 0.131

CS(=O)(=O)c1cnnn1/C=C\c1ccc(C#N)nn1, C10H8N6O2S:

Harmonic vibrations (cm^-1): 27, 32, 43, 53, 85, 101, 128, 149, 181, 186, 206, 252, 286, 319, 331, 341, 369, 383, 424, 470, 507, 532, 555, 564, 589, 634, 651, 671, 701, 707, 758, 781, 790, 825, 857, 878, 913, 956, 978, 982, 988, 1003, 1061, 1096, 1119, 1128, 1149, 1171, 1192, 1233, 1253, 1261, 1281, 1319, 1347, 1363, 1389, 1412, 1450, 1453, 1460, 1481, 1530, 1583, 1623, 1709, 2292, 3055, 3163, 3174, 3192, 3206, 3223, 3237, 3288
Zero-point energy: 485 kJ/mol
Entropy at 298.15 K (vibrations below 60 cm^-1 counted as 60): 550.2 J/(mol K)
Rotational constants (GHz): 0.692, 0.212, 0.202